Bond dissociation enthalpies, computed (gas phase, 298.15 K, some bonds left out, from a machine-learned potential, ±2 kJ/mol)

**CC(=N)CCC#N**

bond: radicals formed, bond dissociation enthalpy (kJ/mol)
- C-C: [CH2]CC(C)=N + [C]#N, 511.1
- C-H: [CH2]C(=N)CCC#N + [H], 392.1
- C-H: CC(=N)C[CH]C#N + [H], 391.3
- N-H: CC(=[N])CCC#N + [H], 384.7
- C-H: CC(=N)[CH]CC#N + [H], 384.3
- C-C: C[C]=N + [CH2]CC#N, 377.6
- C-C: [CH3] + N#CCC[C]=N, 376.9
- C-C: [CH2]C(C)=N + [CH2]C#N, 317.3

**C=CC(C=O)c1ccc(Cl)cc1**

- C-H: C=CC(C=O)c1c[c]c(Cl)cc1 + [H], 479.3
- C-H: C=CC(C=O)c1[c]cc(Cl)cc1 + [H], 472.4
- C-H: [CH]=CC(C=O)c1ccc(Cl)cc1 + [H], 466.9
- C-H: C=[C]C(C=O)c1ccc(Cl)cc1 + [H], 452.9
- C-Cl: C=CC(C=O)c1cc[c]cc1 + [Cl], 405.6
- C-H: C=CC([C]=O)c1ccc(Cl)cc1 + [H], 374.8
- C-C: C=C[CH]C=O + Clc1cc[c]cc1, 343.1
- C-C: [CH]=C + O=C[CH]c1ccc(Cl)cc1, 340.4
- C-H: C=C[C](C=O)c1ccc(Cl)cc1 + [H], 315.3
- C-C: C=C[CH]c1ccc(Cl)cc1 + [CH]=O, 249.8

**CSc1nc(C(C)(C)C)co1**

- C-H: CSc1nc(C(C)(C)C)[c]o1 + [H], 508.0
- C-C: CSc1n[c]co1 + C[C](C)C, 455.8
- C-H: [CH2]C(C)(C)c1coc(SC)n1 + [H], 430.2
- C-H: [CH2]Sc1nc(C(C)(C)C)co1 + [H], 401.2
- C-S: C[S] + CC(C)(C)c1co[c]n1, 391.7
- C-C: CSc1nc([C](C)C)co1 + [CH3], 321.2
- C-S: [CH3] + CC(C)(C)c1coc([S])n1, 283.7

**C=CC(S)SC=CSC**

- C-H: [CH]=CC(S)SC=CSC + [H], 467.6
- C-H: C=[C]C(S)SC=CSC + [H], 456.0
- C-H: C=CC(S)SC=[C]SC + [H], 433.0
- C-H: C=CC(S)S[C]=CSC + [H], 429.7
- C-H: [CH2]SC=CSC(S)C=C + [H], 393.5
- C-C: [CH]=C + CSC=CS[CH]S, 374.7
- C-S: C=CC([S])S + [CH]=CSC, 356.5
- S-H: C=CC([S])SC=CSC + [H], 354.7
- C-H: C=C[C](S)SC=CSC + [H], 327.1
- C-S: C=CC(S)SC=C[S] + [CH3], 263.4
- C-S: C=C[CH]SC=CSC + [SH], 234.2
- C-S: C=C[CH]S + CSC=C[S], 182.0

**O=[N+]([O-])C1CCCC(c2ccccc2)N1**

- C-H: O=[N+]([O-])C1CCCC(c2[c]cccc2)N1 + [H], 472.9
- C-H: O=[N+]([O-])C1CCCC(c2cc[c]cc2)N1 + [H], 472.4
- C-H: O=[N+]([O-])C1CCCC(c2c[c]ccc2)N1 + [H], 470.7
- C-H: O=[N+]([O-])C1CC[CH]C(c2ccccc2)N1 + [H], 422.8
- N-H: O=[N+]([O-])C1CCCC(c2ccccc2)[N]1 + [H], 420.2
- C-H: O=[N+]([O-])C1[CH]CCC(c2ccccc2)N1 + [H], 418.6
- C-H: O=[N+]([O-])C1C[CH]CC(c2ccccc2)N1 + [H], 416.7
- C-C: O=[N+]([O-])C1CCC[CH]N1 + [c]1ccccc1, 410.9
- C-H: O=[N+]([O-])C1CCC[C](c2ccccc2)N1 + [H], 352.4
- C-N: O=[N+][O-] + [CH]1CCCC(c2ccccc2)N1, 249.0

**C#CC1CCN(C(C)=O)CC1**

- C-H: [C]#CC1CCN(C(C)=O)CC1 + [H], 556.4
- C-C: [C]#C + CC(=O)N1CC[CH]CC1, 519.3
- C-H: C#CC1[CH]CN(C(C)=O)CC1 + [H], 425.8
- C-H: C#CC1CCN(C([CH2])=O)CC1 + [H], 415.7
- C-H: C#CC1C[CH]N(C(C)=O)CC1 + [H], 392.0
- C-N: C#CC1CC[N]CC1 + C[C]=O, 382.1
- C-H: C#C[C]1CCN(C(C)=O)CC1 + [H], 365.2
- C-C: C#CC1CCN([C]=O)CC1 + [CH3], 359.1